## Calculated conformers of C=C\C=C/C=C/C=C\[C@H]1CO1 (isolated molecules, atoms numbered as in the SMILES, hydrogens last, from a machine-learned potential, ±0.004 eV)

conformer	shape	ΔE (eV)
1	C1-C2-C3-C4 -180°; C3-C4-C5-C6 178°; C5-C6-C7-C8 179°; C7-C8-C9-C10 151°	0.000
2	C1-C2-C3-C4 179°; C3-C4-C5-C6 -179°; C5-C6-C7-C8 -178°; C7-C8-C9-C10 -76°	0.047
3	C1-C2-C3-C4 180°; C3-C4-C5-C6 -179°; C5-C6-C7-C8 -34°; C7-C8-C9-C10 135°	0.106
4	C1-C2-C3-C4 179°; C3-C4-C5-C6 179°; C5-C6-C7-C8 35°; C7-C8-C9-C10 -173°	0.121